Geometry and vibrations of N#C/C=C\C=C/c1ccc([N+](=O)[O-])cc1, C11H8N2O2, calculated (gas phase, Å, at the energy minimum):

Frequencies (harmonic, cm-1): 29, 40, 50, 81, 103, 135, 183, 254, 273, 305, 316, 385, 414, 425, 479, 526, 570, 587, 636, 663, 699, 738, 766, 779, 802, 818, 856, 870, 890, 929, 986, 990, 1002, 1017, 1034, 1089, 1123, 1134, 1199, 1208, 1230, 1274, 1330, 1342, 1384, 1388, 1432, 1468, 1533, 1583, 1614, 1647, 1649, 1676, 2270, 3160, 3177, 3192, 3192, 3201, 3216, 3234, 3236
Zero-point energy: 441 kJ/mol
Entropy at 298.15 K (vibrations below 60 cm^-1 counted as 60): 480.9 J/(mol K)
Rotational constants (GHz): 2.055, 0.219, 0.203

23
N#C/C=C\C=C/c1ccc([N+](=O)[O-])cc1 C11H8N2O2
H -1.30 3.10 -0.70
C 1.96 -0.01 -0.62
N 2.23 -3.63 0.21
H -1.39 0.72 1.29
H 0.56 2.06 -1.70
H -1.33 -0.81 -0.45
H 3.58 -1.41 -0.32
C 2.51 -1.25 -0.34
H -0.35 -3.03 0.07
C -0.26 -0.92 -0.39
C -2.86 2.20 1.29
C 0.28 -2.17 -0.11
C 0.04 1.51 -0.93
O 1.45 -4.55 0.42
C -1.75 1.61 0.79
C 1.65 -2.31 -0.08
O 3.45 -3.72 0.23
H 2.61 0.83 -0.83
C 0.57 0.18 -0.63
C -3.41 3.38 0.72
H -3.36 1.80 2.16
C -1.01 2.12 -0.34
N -3.87 4.34 0.25